Proton affinities (computed, gas phase, 298.15 K, machine-learned potential, ±1.9 kJ/mol):

NC=Cc1ccco1:

ion formed	atom	proton affinity (kJ/mol)
[NH3+]C=Cc1ccco1	N	895

CN(C)CC(=O)CO:

ion formed	atom	proton affinity (kJ/mol)
C[NH+](C)CC(=O)CO	N	954

FC(F)C1NCCO1:

ion formed	atom	proton affinity (kJ/mol)
FC(F)C1[NH2+]CCO1	N	891

N#Cc1cc(O)n[nH]1:

ion formed	atom	proton affinity (kJ/mol)
N#Cc1cc(O)[nH+][nH]1	N	834
[NH+]#Cc1cc(O)n[nH]1	N	773
N#Cc1cc([OH2+])n[nH]1	O	682